## Calculated bond dissociation enthalpy by substituent (gas phase, 298.15 K, ±2 kJ/mol)

substituent      molecule              product                       bond dissociation enthalpy (kJ/mol)
trifluoromethyl  CONC(=O)NC(F)(F)F     CO[N]C(=O)NC(F)(F)F + [H]     365
propynyl         CC#CNC(=O)NOC         CC#CNC(=O)[N]OC + [H]         360
4-aminophenyl    CONC(=O)Nc1ccc(N)cc1  CO[N]C(=O)Nc1ccc(N)cc1 + [H]  357
methylsulfonyl   CONC(=O)NS(C)(=O)=O   CO[N]C(=O)NS(C)(=O)=O + [H]   365
H                CONC(N)=O             CO[N]C(N)=O + [H]             364
bromo            CONC(=O)NBr           CO[N]C(=O)NBr + [H]           364